Distorted molecules: calculated positions (Å), relaxed positions (Å), forces (kJ/mol/Å, ±0.9) and work on the way back, half of force times distance (kJ/mol); atoms in the order of the SMILES, hydrogens last

**N=C(N)Cc1ccc(F)cc1**

20
positions, relaxed positions, forces, work
N -3.227 0.499 0.957 -3.206 0.498 0.948 141.4 4.9 -243.5 2.6
C -2.240 0.059 0.223 -2.263 0.052 0.211 -170.2 109.4 -121.6 2.3
N -2.197 0.421 -1.149 -2.221 0.388 -1.124 -13.4 -141.6 223.8 5.3
C -1.175 -0.909 0.614 -1.178 -0.912 0.645 -7.3 -71.9 146.3 2.4
C 0.219 -0.441 0.288 0.206 -0.440 0.277 -19.5 -112.2 -114.1 0.7
C 0.980 -1.106 -0.713 0.958 -1.095 -0.695 -106.4 144.5 172.8 3.5
C 2.213 -0.632 -1.051 2.224 -0.641 -1.054 171.6 53.5 -47.3 0.8
C 2.756 0.518 -0.454 2.723 0.481 -0.421 -378.3 -96.2 178.9 11.0
F 3.937 0.927 -0.774 3.943 0.929 -0.757 154.6 70.1 -37.4 0.2
C 1.968 1.169 0.563 2.006 1.161 0.550 258.2 23.1 -160.0 5.9
C 0.727 0.685 0.884 0.746 0.693 0.892 -1.2 45.2 66.3 0.4
H -3.133 0.126 1.857 -3.138 0.104 1.880 4.2 -68.0 162.2 2.6
H -1.290 0.435 -1.539 -1.310 0.423 -1.548 62.4 20.3 -45.5 -0.5
H -2.815 1.150 -1.371 -2.833 1.146 -1.375 -55.7 94.2 -39.2 0.4
H -1.316 -1.050 1.719 -1.257 -1.049 1.723 40.0 1.5 -80.2 1.0
H -1.365 -1.897 0.161 -1.371 -1.875 0.171 0.4 47.4 1.5 0.5
H 0.554 -1.941 -1.188 0.553 -1.974 -1.180 -27.5 -95.9 -51.6 1.4
H 2.819 -1.162 -1.773 2.816 -1.142 -1.804 -0.8 6.9 -9.7 0.2
H 2.428 2.055 1.012 2.435 2.035 1.018 -43.7 -32.4 2.5 0.2
H 0.160 1.199 1.650 0.168 1.216 1.642 -8.7 -2.8 -4.5 0.0

Sum of the work: 40.8 kJ/mol. Energy above the relaxed shape: 40.8 kJ/mol

**Fc1ccc([C@H]2CC[C@@H]2c2ccncc2)cc1**

31
positions, relaxed positions, forces, work
F 2.330 0.875 -4.788 2.403 0.880 -4.767 -131.9 -9.0 188.3 -2.9
C 1.509 0.691 -3.640 1.578 0.738 -3.717 147.9 245.9 -101.0 14.8
C 1.118 -0.569 -3.345 1.059 -0.515 -3.440 -127.9 6.6 18.4 3.1
C 0.201 -0.725 -2.294 0.206 -0.653 -2.354 -45.6 391.3 225.5 7.2
C -0.159 0.500 -1.515 -0.127 0.439 -1.548 196.3 -336.7 -179.7 16.4
C -1.045 0.328 -0.334 -1.043 0.283 -0.374 -39.2 133.5 -361.7 4.2
C -2.425 -0.297 -0.606 -2.446 -0.348 -0.553 -248.5 187.0 260.8 4.8
C -2.326 -0.947 0.886 -2.294 -0.981 0.846 236.4 -294.7 -511.1 19.0
C -0.781 -0.687 0.598 -0.767 -0.815 0.692 173.0 -404.1 628.2 56.6
C 0.228 -0.454 1.884 0.093 -0.472 1.866 -1452.7 -579.9 191.7 101.6
C -0.356 -0.814 3.310 -0.297 -0.741 3.173 687.7 301.3 -375.6 57.0
C 0.580 -0.439 4.248 0.555 -0.402 4.220 94.8 167.7 -466.0 8.4
N 1.848 0.299 4.006 1.742 0.182 4.055 -246.1 -260.7 246.3 34.3
C 2.169 0.403 2.785 2.109 0.440 2.796 -4.4 71.4 -39.3 1.2
C 1.262 0.122 1.752 1.335 0.137 1.685 1147.5 529.7 -395.3 59.1
C 0.530 1.716 -1.852 0.419 1.683 -1.863 -1090.2 -207.1 1379.1 56.3
C 1.189 1.893 -2.803 1.275 1.845 -2.949 943.9 -99.5 -1394.8 144.8
H 1.263 -1.404 -3.984 1.322 -1.354 -4.067 68.6 -34.8 -49.5 3.2
H -0.160 -1.677 -1.957 -0.204 -1.630 -2.133 -16.7 -26.6 -21.6 1.6
H -1.113 1.228 0.180 -1.144 1.240 0.141 -47.4 184.7 79.2 0.3
H -3.343 0.433 -0.657 -3.278 0.328 -0.726 172.5 -137.2 -53.5 14.7
H -2.380 -1.044 -1.360 -2.429 -1.107 -1.334 -17.9 -42.2 -64.3 0.9
H -2.686 -0.349 1.570 -2.679 -0.316 1.620 -180.3 316.8 330.5 12.9
H -2.764 -1.966 1.003 -2.686 -1.983 1.003 73.4 62.2 -8.0 2.3
H -0.337 -1.607 0.248 -0.359 -1.695 0.186 -16.1 -24.9 -87.3 4.0
H -1.290 -1.166 3.257 -1.249 -1.210 3.383 -305.2 -152.7 87.2 2.6
H 0.360 -0.588 5.183 0.265 -0.609 5.243 -65.7 -50.4 508.5 18.9
H 3.130 0.814 2.562 3.074 0.915 2.672 45.2 36.7 -13.3 -0.1
H 1.659 0.388 0.735 1.694 0.374 0.692 -53.6 -20.8 80.0 -2.5
H 0.237 2.544 -1.173 0.175 2.539 -1.249 37.6 -34.4 -43.5 0.6
H 1.586 2.832 -3.056 1.701 2.805 -3.198 64.7 80.7 -58.0 6.7

Sum of the work: 652.0 kJ/mol. Energy above the relaxed shape: 608.0 kJ/mol

**C=C/C=C/C(=O)CC**

18
positions, relaxed positions, forces, work
C -0.661 -0.837 -3.897 -0.660 -0.811 -3.898 38.4 34.2 -81.2 0.5
C -0.897 -0.966 -2.628 -0.919 -0.926 -2.589 91.6 127.9 289.8 7.2
C -0.197 -0.238 -1.524 -0.164 -0.218 -1.576 267.5 192.1 -602.4 22.0
C -0.411 -0.300 -0.266 -0.393 -0.321 -0.258 -145.6 -178.3 374.7 2.1
C 0.450 0.421 0.720 0.420 0.432 0.729 -144.6 -13.9 51.7 2.3
O 1.265 1.233 0.374 1.303 1.195 0.387 81.2 40.0 -30.7 0.6
C 0.127 0.219 2.197 0.084 0.194 2.182 -294.7 -248.7 -182.9 10.8
C 0.926 1.063 3.050 0.958 0.980 3.139 80.0 -485.9 473.3 42.5
H 0.095 -0.187 -4.222 0.138 -0.173 -4.251 92.6 75.2 -50.5 3.2
H -1.222 -1.339 -4.627 -1.235 -1.350 -4.636 -59.6 -63.7 -75.8 1.1
H -1.651 -1.571 -2.275 -1.721 -1.571 -2.251 -164.0 -143.7 51.4 6.4
H 0.665 0.513 -1.930 0.637 0.438 -1.902 -190.6 -173.2 113.9 10.8
H -1.209 -1.026 0.102 -1.180 -0.966 0.117 106.8 107.3 -19.8 4.6
H -1.006 0.431 2.297 -0.974 0.435 2.316 148.8 -19.2 -22.6 2.1
H 0.162 -0.931 2.416 0.161 -0.883 2.363 22.7 193.8 -19.5 5.2
H 0.558 0.782 4.151 0.684 0.768 4.170 83.2 106.6 -193.8 2.7
H 1.948 0.673 3.025 2.006 0.728 2.997 6.2 59.0 -2.5 1.8
H 0.872 2.038 2.882 0.855 2.049 2.964 -19.9 390.3 -73.3 -0.7

Sum of the work: 125.1 kJ/mol. Energy above the relaxed shape: 126.3 kJ/mol

**C=CC/C=C\OP(=O)(OC)OC**

25
positions, relaxed positions, forces, work
C -3.036 -0.267 -1.893 -3.025 -0.415 -1.955 557.0 -561.3 -1085.5 78.3
C -2.124 -1.248 -2.416 -2.012 -1.235 -2.230 -140.1 498.9 1588.0 143.1
C -0.995 -1.872 -1.147 -1.056 -1.810 -1.219 -768.5 1998.7 232.6 77.0
C -1.364 -1.529 0.282 -1.451 -1.572 0.202 -396.5 -436.4 -209.4 35.0
C -0.824 -0.634 1.043 -0.845 -0.735 1.035 -338.1 -84.8 567.4 5.6
O 0.170 0.120 0.729 0.235 0.021 0.607 206.5 238.8 -243.7 9.8
P 1.070 0.997 1.674 1.112 0.842 1.660 282.4 -487.3 271.1 41.8
O 0.445 1.139 2.992 0.391 1.226 2.860 24.9 142.0 -96.8 11.9
O 1.790 1.979 0.729 1.679 1.984 0.745 -248.3 241.3 -25.3 14.2
C 0.689 3.034 0.278 0.771 2.999 0.292 381.0 -64.5 176.9 18.0
O 2.374 -0.066 1.858 2.381 -0.028 1.931 -391.5 233.9 20.9 3.8
C 2.959 -0.469 0.659 3.185 -0.512 0.849 351.6 -386.4 604.7 105.5
H -3.645 -0.202 -2.736 -3.663 -0.038 -2.741 -164.4 153.5 -109.9 14.3
H -3.440 -0.130 -1.074 -3.236 -0.099 -0.943 -255.0 127.3 799.2 28.3
H -1.884 -1.607 -3.214 -1.833 -1.524 -3.259 186.0 -315.7 -921.9 12.4
H -0.109 -1.436 -1.346 -0.062 -1.397 -1.400 285.4 221.1 -84.4 13.3
H -0.810 -2.652 -1.283 -0.976 -2.886 -1.395 353.0 -2064.1 -324.5 230.4
H -2.340 -2.263 0.672 -2.307 -2.103 0.596 292.0 249.7 -63.9 27.2
H -1.246 -0.549 2.168 -1.141 -0.562 2.059 116.7 8.6 -258.3 20.1
H 0.266 3.454 1.147 0.224 3.412 1.136 -50.0 39.8 86.8 -0.3
H 1.320 3.702 -0.227 1.377 3.768 -0.174 26.3 95.2 -80.9 1.7
H 0.067 2.483 -0.287 0.080 2.577 -0.434 -216.8 -135.5 -198.1 6.8
H 3.847 -1.012 1.272 3.942 -1.149 1.293 -110.2 19.1 -185.0 -8.5
H 3.552 0.218 0.309 3.654 0.321 0.332 210.6 399.9 -297.6 27.9
H 2.622 -1.251 0.099 2.576 -1.087 0.156 -193.6 -131.9 -162.1 -11.0

Sum of the work: 906.7 kJ/mol. Energy above the relaxed shape: 895.6 kJ/mol

**C=C(C)CC(=O)O/N=C/C(=O)OC**

24
positions, relaxed positions, forces, work
C -1.314 1.398 0.103 -1.350 1.432 0.094 11.0 87.7 -78.2 1.6
C -0.666 1.753 -1.017 -0.669 1.780 -0.998 -116.3 -90.3 238.8 1.2
C -0.314 3.120 -1.247 -0.295 3.197 -1.311 -73.7 280.1 -333.6 20.8
C -0.233 0.750 -1.982 -0.232 0.740 -2.007 -51.2 -153.1 -227.0 3.6
C 1.293 0.656 -1.994 1.272 0.633 -2.036 -153.2 -75.5 -32.9 3.2
O 1.996 1.185 -2.780 1.993 1.193 -2.805 77.0 49.5 -32.4 0.5
O 1.887 -0.143 -1.034 1.892 -0.127 -1.059 132.3 35.7 -12.2 0.8
N 1.032 -0.803 -0.246 1.006 -0.801 -0.218 -116.6 -132.3 219.0 4.4
C 1.623 -1.380 0.768 1.658 -1.395 0.701 249.3 164.6 -267.9 12.1
C 0.974 -2.167 1.746 0.925 -2.197 1.715 -260.2 -265.1 343.4 5.0
O 1.541 -2.808 2.691 1.509 -2.822 2.563 -223.0 256.2 -377.5 25.9
O -0.502 -2.132 1.542 -0.398 -2.142 1.582 388.4 -68.3 209.4 24.7
C -1.097 -2.938 2.628 -1.115 -2.921 2.550 -267.7 251.2 -266.6 14.9
H -1.662 2.170 0.752 -1.673 2.181 0.805 -6.6 29.4 47.6 1.5
H -1.577 0.408 0.325 -1.586 0.398 0.303 -20.5 -118.8 21.4 0.5
H 0.746 3.240 -1.375 0.785 3.303 -1.425 59.3 -1.2 -49.0 2.3
H -0.556 3.885 -0.512 -0.631 3.871 -0.527 -55.7 -44.8 19.4 2.3
H -0.841 3.447 -2.317 -0.740 3.511 -2.257 141.4 -48.2 245.6 13.0
H -0.731 -0.249 -1.782 -0.683 -0.219 -1.782 82.6 117.7 -10.2 3.7
H -0.551 1.055 -3.053 -0.514 1.058 -3.010 71.7 -33.6 156.9 4.6
H 2.734 -1.306 0.813 2.737 -1.355 0.786 -84.4 -6.8 23.8 -0.3
H -0.797 -3.907 2.486 -0.837 -3.968 2.466 48.4 -227.6 -3.0 6.0
H -2.181 -2.758 2.379 -2.162 -2.780 2.315 91.9 -71.7 44.5 0.2
H -0.941 -2.579 3.597 -0.891 -2.572 3.553 75.7 65.0 120.7 -0.5

Sum of the work: 152.1 kJ/mol. Energy above the relaxed shape: 160.9 kJ/mol